## Computed bond lengths and angles of C[C@@H](CC=O)CCc1ccccc1 (isolated molecules, atoms numbered as in the SMILES, hydrogens last)

bond     length (Å)
C1-C2    1.524
C2-C3    1.532
C3-C4    1.501
C4=O5    1.207
C2-C6    1.528
C6-C7    1.532
C7-C8    1.505
C8:C9    1.397
C9:C10   1.389
C10:C11  1.392
C11:C12  1.389
C12:C13  1.392
C13:C8   1.393

angle        value (degrees)
C1-C2-C3     110.1
C1-C2-C6     111.9
C3-C2-C6     110.0
C2-C3-C4     111.4
C3-C4-O5     125.0
C2-C6-C7     114.5
C6-C7-C8     112.3
C7-C8-C9     120.2
C7-C8-C13    121.3
C9-C8-C13    118.4
C8-C9-C10    120.9
C9-C10-C11   120.1
C10-C11-C12  119.5
C11-C12-C13  120.1